Geometry and vibrations (calculated, gas phase, Å, at the energy minimum):

C=CO[C@@H](/C=C/N)[S@](C)=O, C6H11NO2S:

21
C=CO[C@@H](/C=C/N)[S@](C)=O
N 1.410 1.687 1.938
H -2.526 0.994 0.271
C -2.825 0.019 0.622
H 1.169 1.762 2.911
C 0.323 0.974 -0.105
C 1.883 -1.471 -1.204
H 1.431 -2.216 -0.551
H -2.366 -2.035 0.864
H -3.773 -0.079 1.125
C -2.073 -1.069 0.479
H 2.601 -1.936 -1.875
H 0.240 -0.025 1.740
S 0.611 -0.762 -2.246
C -0.423 -0.048 -0.880
C 0.606 0.835 1.195
H 2.351 -0.673 -0.631
O 1.212 0.410 -2.930
O -0.859 -1.164 -0.136
H 1.588 2.584 1.518
H -1.261 0.392 -1.430
H 0.683 1.821 -0.674

Frequencies (harmonic, cm-1): 66, 72, 82, 138, 142, 166, 194, 238, 244, 281, 313, 344, 377, 414, 460, 570, 608, 678, 698, 714, 795, 833, 850, 893, 953, 973, 975, 984, 998, 1066, 1107, 1134, 1230, 1246, 1263, 1324, 1328, 1357, 1364, 1373, 1440, 1457, 1464, 1657, 1680, 1733, 3030, 3050, 3161, 3161, 3177, 3178, 3190, 3212, 3274, 3570, 3679
Zero-point energy: 4.585 eV
Entropy at 298.15 K (vibrations below 60 cm^-1 counted as 60): 452.1 J/(mol K)
Rotational constants (GHz): 1.293, 0.907, 0.652

C=CO[C@@H](/C=C\N)[S@](C)=O, C6H11NO2S:

21
C=CO[C@@H](/C=C\N)[S@](C)=O
H 1.848 -0.341 2.234
H -1.909 -2.136 -0.623
C -1.603 -1.130 -0.366
H -3.540 -0.566 -0.317
C -0.295 -0.873 -0.196
N -2.610 -0.189 -0.301
H 0.226 -1.108 2.371
C 0.252 0.494 0.008
C 0.823 -0.222 2.579
H 0.129 0.435 -2.575
C 1.195 0.589 -2.640
H 0.421 -1.678 -0.265
S 0.091 1.164 1.719
H 1.642 0.680 -3.617
H -0.309 1.236 -0.574
O 1.636 0.577 -0.264
C 1.994 0.651 -1.578
O -1.373 1.122 1.997
H -2.482 0.500 0.429
H 0.802 0.018 3.639
H 3.063 0.778 -1.660

Frequencies (harmonic, cm-1): 61, 79, 84, 161, 177, 199, 207, 229, 238, 310, 327, 366, 437, 462, 531, 571, 660, 686, 698, 706, 729, 816, 851, 943, 960, 965, 982, 984, 1030, 1058, 1085, 1116, 1205, 1228, 1278, 1325, 1326, 1334, 1356, 1442, 1448, 1456, 1468, 1674, 1679, 1708, 3004, 3046, 3156, 3162, 3175, 3176, 3212, 3215, 3272, 3498, 3672
Zero-point energy: 4.601 eV
Entropy at 298.15 K (vibrations below 60 cm^-1 counted as 60): 442.5 J/(mol K)
Rotational constants (GHz): 1.390, 0.986, 0.695

C=CO[C@@H](/C=C/N)c1ccc(OC)cc1, C12H15NO2:

30
C=CO[C@@H](/C=C/N)c1ccc(OC)cc1
O -0.118 -2.607 2.747
H -1.700 -3.737 2.021
C -0.766 2.359 -1.224
C 0.466 1.520 -1.086
C -0.673 -3.852 2.372
H 0.881 -0.332 3.184
C -0.410 -1.851 0.451
C 2.022 0.581 -2.620
H -0.702 3.166 -1.945
H 1.181 1.494 1.535
O 0.765 1.038 -2.405
H -2.981 3.747 -1.192
H -0.664 -4.465 3.267
H -0.556 -0.960 -1.495
H -0.851 -2.780 0.126
C -0.004 -1.668 1.770
C -1.895 2.159 -0.537
H -1.961 1.353 0.182
C 0.327 0.391 -0.097
H 2.928 0.657 -0.692
H -0.076 -4.333 1.595
C -0.242 -0.817 -0.470
H 1.304 2.156 -0.777
C 0.567 -0.455 2.157
H -3.633 2.964 0.127
N -3.076 2.872 -0.705
C 0.731 0.558 1.228
H 2.147 0.321 -3.662
C 3.020 0.444 -1.744
H 3.966 0.078 -2.110

Frequencies (harmonic, cm-1): 37, 44, 71, 86, 96, 133, 154, 170, 215, 248, 258, 284, 305, 318, 372, 391, 422, 433, 491, 531, 551, 604, 622, 643, 681, 708, 746, 783, 819, 829, 832, 841, 872, 956, 960, 977, 981, 991, 1004, 1031, 1045, 1083, 1120, 1126, 1183, 1192, 1213, 1222, 1234, 1237, 1289, 1328, 1333, 1336, 1344, 1365, 1369, 1392, 1447, 1454, 1480, 1506, 1518, 1556, 1632, 1657, 1665, 1676, 1737, 3000, 3022, 3090, 3154, 3158, 3168, 3178, 3186, 3194, 3198, 3205, 3220, 3273, 3570, 3677
Zero-point energy: 6.789 eV
Entropy at 298.15 K (vibrations below 60 cm^-1 counted as 60): 513.1 J/(mol K)
Rotational constants (GHz): 0.777, 0.388, 0.299

C=CO[C@@H](/C=C\N)c1ccc(OC)cc1, C12H15NO2:

30
C=CO[C@@H](/C=C\N)c1ccc(OC)cc1
C 1.533 -0.545 0.220
H -4.114 1.685 0.076
O 2.658 -0.720 -3.278
N -3.214 1.242 0.028
H 0.191 -0.220 -3.371
H -1.747 -0.094 3.642
H -2.457 1.845 0.309
H -1.822 1.451 4.661
C -3.164 -0.040 0.555
H 4.449 -1.097 -4.097
C -1.584 0.968 3.727
H 4.161 -1.964 -2.572
H -1.007 2.794 2.836
H 1.923 -0.634 1.226
C -0.716 -0.083 1.225
H -4.097 -0.584 0.484
H -1.347 0.040 -1.443
C -2.090 -0.665 1.056
C 1.908 -0.582 -2.153
O -0.743 1.338 1.485
C -1.127 1.725 2.729
C 0.185 -0.277 0.032
C 0.553 -0.307 -2.356
H 3.444 -0.919 -0.674
C 2.403 -0.703 -0.859
H 4.537 -0.223 -2.552
H -2.207 -1.698 1.350
H -0.238 -0.553 2.090
C 4.028 -1.018 -3.100
C -0.297 -0.162 -1.276

Frequencies (harmonic, cm-1): 23, 58, 68, 74, 104, 161, 172, 194, 218, 232, 259, 272, 319, 362, 408, 423, 430, 464, 504, 553, 569, 611, 643, 653, 710, 712, 739, 782, 804, 822, 835, 849, 869, 910, 947, 963, 983, 986, 1000, 1005, 1032, 1083, 1108, 1131, 1183, 1194, 1197, 1213, 1221, 1239, 1283, 1315, 1326, 1339, 1349, 1373, 1381, 1440, 1444, 1460, 1480, 1506, 1518, 1556, 1632, 1647, 1663, 1678, 1725, 3021, 3024, 3088, 3157, 3172, 3177, 3178, 3190, 3196, 3197, 3206, 3219, 3275, 3564, 3681
Zero-point energy: 6.804 eV
Entropy at 298.15 K (vibrations below 60 cm^-1 counted as 60): 507.4 J/(mol K)
Rotational constants (GHz): 1.380, 0.299, 0.265

C=CO[C@@H](/C=C/NC(C)=O)B(O)O, C7H12BNO4:

25
C=CO[C@@H](/C=C/NC(C)=O)B(O)O
C 0.667 -2.794 -0.987
H 2.349 1.066 -2.634
N -0.916 0.556 1.693
C -1.425 0.855 4.048
O 1.528 -0.600 -1.530
H -0.918 1.440 4.811
H -1.780 -0.065 4.509
H 2.683 -2.159 -1.016
H -0.379 -2.553 -1.088
O 0.710 0.162 3.223
B 0.446 1.173 -2.776
O 1.691 1.631 -3.050
H 0.860 -0.089 0.835
C -0.430 0.498 2.973
C -0.609 0.219 -0.667
H -2.280 1.410 3.668
O -0.653 1.803 -3.265
H 0.938 -3.798 -0.705
H -0.423 2.568 -3.796
C 0.226 -0.117 -1.871
C -0.147 0.205 0.583
H -1.866 0.849 1.552
C 1.643 -1.906 -1.161
H -1.627 0.526 -0.880
H -0.290 -0.880 -2.466

Frequencies (harmonic, cm-1): 29, 43, 48, 54, 81, 92, 113, 149, 179, 208, 248, 282, 314, 357, 393, 442, 483, 501, 533, 590, 600, 621, 649, 658, 701, 721, 807, 839, 868, 920, 967, 983, 988, 1002, 1009, 1028, 1057, 1061, 1097, 1207, 1224, 1240, 1254, 1304, 1309, 1337, 1357, 1404, 1408, 1441, 1462, 1478, 1496, 1536, 1683, 1734, 1766, 3000, 3056, 3133, 3156, 3160, 3180, 3208, 3234, 3276, 3647, 3817, 3858
Zero-point energy: 5.398 eV
Entropy at 298.15 K (vibrations below 60 cm^-1 counted as 60): 515.5 J/(mol K)
Rotational constants (GHz): 1.106, 0.398, 0.334

C=CO[C@@H](/C=C\NC(C)=O)B(O)O, C7H12BNO4:

25
C=CO[C@@H](/C=C\NC(C)=O)B(O)O
H -1.222 -3.479 3.220
C 1.238 -1.469 0.082
B 0.418 1.189 -2.152
C 0.886 0.974 -0.642
C -0.438 3.385 -0.063
O -0.846 0.915 -2.562
H 2.490 -0.399 -1.155
O 1.352 1.602 -3.046
H -0.458 -0.847 1.078
H 1.590 1.756 -0.338
O -0.238 0.998 0.257
C -0.147 -2.844 1.505
C -1.397 -2.854 2.349
H -2.204 -3.300 1.770
H 1.845 -2.359 0.007
H -1.413 0.650 -1.834
N 0.127 -1.644 0.903
H -1.608 2.142 1.181
H -0.993 4.264 0.222
O 0.546 -3.830 1.352
H -1.700 -1.858 2.664
C -0.792 2.220 0.477
H 1.009 1.635 -3.942
C 1.585 -0.352 -0.564
H 0.369 3.504 -0.768

Frequencies (harmonic, cm-1): 19, 39, 46, 62, 90, 97, 110, 158, 182, 185, 230, 253, 352, 395, 427, 449, 520, 540, 579, 583, 618, 624, 662, 665, 713, 721, 747, 824, 851, 954, 963, 986, 988, 1000, 1016, 1032, 1038, 1047, 1058, 1155, 1224, 1232, 1259, 1304, 1338, 1362, 1390, 1400, 1415, 1449, 1462, 1478, 1496, 1528, 1681, 1734, 1762, 3020, 3055, 3132, 3161, 3180, 3187, 3204, 3226, 3274, 3648, 3852, 3858
Zero-point energy: 5.411 eV
Entropy at 298.15 K (vibrations below 60 cm^-1 counted as 60): 511.6 J/(mol K)
Rotational constants (GHz): 1.299, 0.414, 0.357